Molecules in contact, computed (gas phase, best geometry found, against the relaxed molecules far apart, ±0.1 kcal/mol)

pair: binding energy (kcal/mol)
O (water) with c1cc[nH]c1 (pyrrole): 5.3